Enthalpies of homolysis (computed, gas phase, 298.15 K, some bonds left out, machine-learned potential, ±0.4 kcal/mol)

CC(CC(=O)O)=[N+]=[N-]:

bond,radicals formed,enthalpy of homolysis (kcal/mol)
C-C,[CH2]C(C)=[N+]=[N-] + O=[C]O,62.4
C-H,[CH2]C(CC(=O)O)=[N+]=[N-] + [H] (hydrogen atom),74.3
C-H,CC([CH]C(=O)O)=[N+]=[N-] + [H] (hydrogen atom),74.4
C-C,[CH3] (methyl radical) + [N-]=[N+]=[C]CC(=O)O,86.4
C-O,CC(C[C]=O)=[N+]=[N-] + [OH] (hydroxyl radical),108.5

CC(CN)=[N+]=[N-]:

bond,radicals formed,enthalpy of homolysis (kcal/mol)
C-N,[CH2]C(C)=[N+]=[N-] + [NH2] (amino radical),56.5
C-H,CC([CH]N)=[N+]=[N-] + [H] (hydrogen atom),65.2
C-H,[CH2]C(CN)=[N+]=[N-] + [H] (hydrogen atom),73.1
C-C,[CH3] (methyl radical) + [N-]=[N+]=[C]CN,84.9
N-H,CC(C[NH])=[N+]=[N-] + [H] (hydrogen atom),100.6

CC(CO)=[N+]=[N-]:

bond,radicals formed,enthalpy of homolysis (kcal/mol)
C-O,[CH2]C(C)=[N+]=[N-] + [OH] (hydroxyl radical),65.3
C-H,CC([CH]O)=[N+]=[N-] + [H] (hydrogen atom),69.0
C-H,[CH2]C(CO)=[N+]=[N-] + [H] (hydrogen atom),74.9
C-C,[CH3] (methyl radical) + [N-]=[N+]=[C]CO,86.4
O-H,CC(C[O])=[N+]=[N-] + [H] (hydrogen atom),103.9

CC(Cl)=[N+]=[N-]:

bond,radicals formed,enthalpy of homolysis (kcal/mol)
C-H,[CH2]C(Cl)=[N+]=[N-] + [H] (hydrogen atom),72.2
C-C,[CH3] (methyl radical) + [N-]=[N+]=[C]Cl,83.5

CC(F)=[N+]=[N-]:

bond,radicals formed,enthalpy of homolysis (kcal/mol)
C-H,[CH2]C(F)=[N+]=[N-] + [H] (hydrogen atom),65.5
C-C,[CH3] (methyl radical) + [N-]=[N+]=[C]F,82.4

CC(N)=[N+]=[N-]:

bond,radicals formed,enthalpy of homolysis (kcal/mol)
N-H,CC([NH])=[N+]=[N-] + [H] (hydrogen atom),60.4
C-H,[CH2]C(N)=[N+]=[N-] + [H] (hydrogen atom),63.9
C-C,[CH3] (methyl radical) + [N-]=[N+]=[C]N,72.0